Acidities (calculated, isolated molecules, 298.15 K, ±2 kJ/mol)

C=NOC(=O)COC(F)(F)F

ion formed	atom	deprotonation enthalpy (kJ/mol)
C=NOC(=O)[CH-]OC(F)(F)F	C	1479

O=C(O)CC(O)=CC(=O)CC(F)(F)F

ion formed	atom	deprotonation enthalpy (kJ/mol)
O=C(O)CC([O-])=CC(=O)CC(F)(F)F	O	1326
O=C(O)[CH-]C(O)=CC(=O)CC(F)(F)F	C	1371